# Calculated geometry and vibrations of C[Si](C)(c1ccc(/C=N\O)cc1)[C@@H](N)CBr, C11H17BrN2OSi (isolated molecules, Å, at the energy minimum)

33
C11H17BrN2OSi
Si 0.0734 0.3728 1.8075
H 1.3015 -2.3627 -2.1914
H -1.9783 -0.3599 2.9745
C -0.6962 -1.5909 -2.4035
H 1.4468 -0.1843 3.7760
H -1.3522 1.1301 3.6784
H 1.2357 2.4459 2.3962
O 0.8505 -3.2539 -4.1174
C 0.5215 -1.7783 -1.7363
N 2.0307 1.8171 0.5883
H -2.0251 -1.8523 -4.0969
Br 0.6627 4.8103 0.5650
H 2.5208 2.6870 0.4128
H 2.2482 -0.6777 2.2879
H 1.7360 1.4604 -0.3137
C 1.2851 -0.6346 2.7955
H 0.9234 -1.6523 2.9456
C -0.2601 -0.4395 0.1527
H -0.9579 3.2382 1.5779
C -1.4742 -0.2631 -0.5246
H -2.6334 -0.6730 -2.2770
C 0.8674 2.0624 1.4389
H -2.2615 1.1818 2.1713
N -0.4189 -2.8726 -4.5562
H 1.1569 -3.7967 -4.8472
H -2.2705 0.3155 -0.0724
C 0.7232 -1.2075 -0.4851
C -1.0449 -2.1258 -3.7237
H 1.6758 -1.3678 0.0042
H -0.5315 2.7405 -0.0784
C -1.6862 -0.8243 -1.7748
C -0.1398 3.0493 0.8884
C -1.5292 0.6056 2.7378

Vibrational wavenumbers, cm⁻¹: 13, 22, 38, 58, 83, 96, 100, 129, 148, 154, 169, 188, 194, 207, 228, 260, 290, 326, 340, 353, 357, 400, 423, 448, 486, 558, 598, 616, 643, 681, 698, 703, 742, 756, 760, 799, 831, 842, 856, 860, 862, 864, 874, 921, 950, 980, 1000, 1032, 1040, 1094, 1117, 1133, 1137, 1176, 1210, 1227, 1250, 1287, 1294, 1298, 1310, 1342, 1365, 1393, 1396, 1428, 1458, 1463, 1467, 1475, 1475, 1535, 1587, 1644, 1662, 1691, 3025, 3028, 3032, 3080, 3109, 3113, 3114, 3127, 3152, 3161, 3164, 3173, 3180, 3262, 3472, 3556, 3838
Zero-point energy: 697 kJ/mol
Entropy at 298.15 K (vibrations below 60 cm^-1 counted as 60): 597.3 J/(mol K)
Rotational constants (GHz): 0.531, 0.157, 0.139